Conformers, calculated (gas phase, atoms numbered as in the SMILES, hydrogens last, ±0.1 kcal/mol)

CCNC(=O)CC(F)(F)F:

{"conformer": "1", "shape": "C1-C2-N3-C4 80°; C2-N3-C4-O5 6°; N3-C4-C6-C7 54°; C4-C6-C7-F8 52°", "energy_above_the_lowest_kcal_per_mol": 0.00}
{"conformer": "2", "shape": "C1-C2-N3-C4 -82°; C2-N3-C4-O5 0°; N3-C4-C6-C7 45°; C4-C6-C7-F8 -68°", "energy_above_the_lowest_kcal_per_mol": 0.13}
{"conformer": "3", "shape": "C1-C2-N3-C4 172°; C2-N3-C4-O5 -4°; N3-C4-C6-C7 -53°; C4-C6-C7-F8 69°", "energy_above_the_lowest_kcal_per_mol": 0.50}
{"conformer": "4", "shape": "C1-C2-N3-C4 82°; C2-N3-C4-O5 3°; N3-C4-C6-C7 -179°; C4-C6-C7-F8 180°", "energy_above_the_lowest_kcal_per_mol": 2.28}
{"conformer": "5", "shape": "C1-C2-N3-C4 -162°; C2-N3-C4-O5 3°; N3-C4-C6-C7 179°; C4-C6-C7-F8 63°", "energy_above_the_lowest_kcal_per_mol": 2.80}

CCNC(=O)CCO:

{"conformer": "1", "shape": "C1-C2-N3-C4 86°; C2-N3-C4-O5 1°; N3-C4-C6-C7 168°; C4-C6-C7-O8 64°; C6-C7-O8-H19 -61°; hydrogen bond O8-H···O5 2.03 Å", "energy_above_the_lowest_kcal_per_mol": 0.00}
{"conformer": "2", "shape": "C1-C2-N3-C4 155°; C2-N3-C4-O5 0°; N3-C4-C6-C7 -167°; C4-C6-C7-O8 -64°; C6-C7-O8-H19 61°; hydrogen bond O8-H···O5 2.04 Å", "energy_above_the_lowest_kcal_per_mol": 0.48}
{"conformer": "3", "shape": "C1-C2-N3-C4 80°; C2-N3-C4-O5 3°; N3-C4-C6-C7 -36°; C4-C6-C7-O8 71°; C6-C7-O8-H19 178°; hydrogen bond N3-H···O8 2.03 Å", "energy_above_the_lowest_kcal_per_mol": 1.86}
{"conformer": "4", "shape": "C1-C2-N3-C4 81°; C2-N3-C4-O5 3°; N3-C4-C6-C7 39°; C4-C6-C7-O8 -68°; C6-C7-O8-H19 -70°; hydrogen bond N3-H···O8 2.04 Å", "energy_above_the_lowest_kcal_per_mol": 2.04}
{"conformer": "5", "shape": "C1-C2-N3-C4 -168°; C2-N3-C4-O5 -175°; N3-C4-C6-C7 -175°; C4-C6-C7-O8 -62°; C6-C7-O8-H19 63°; hydrogen bond O8-H···O5 2.06 Å", "energy_above_the_lowest_kcal_per_mol": 2.35}

CCNC(=O)CN=[N+]=[N-]:

{"conformer": "1", "shape": "C1-C2-N3-C4 85°; C2-N3-C4-O5 3°; N3-C4-C6-N7 4°; C4-C6-N7-N8 179°", "energy_above_the_lowest_kcal_per_mol": 0.00}
{"conformer": "2", "shape": "C1-C2-N3-C4 -83°; C2-N3-C4-O5 -3°; N3-C4-C6-N7 7°; C4-C6-N7-N8 91°", "energy_above_the_lowest_kcal_per_mol": 0.25}
{"conformer": "3", "shape": "C1-C2-N3-C4 -84°; C2-N3-C4-O5 -2°; N3-C4-C6-N7 -12°; C4-C6-N7-N8 -90°", "energy_above_the_lowest_kcal_per_mol": 0.32}
{"conformer": "4", "shape": "C1-C2-N3-C4 84°; C2-N3-C4-O5 1°; N3-C4-C6-N7 10°; C4-C6-N7-N8 97°", "energy_above_the_lowest_kcal_per_mol": 0.32}
{"conformer": "5", "shape": "C1-C2-N3-C4 151°; C2-N3-C4-O5 -1°; N3-C4-C6-N7 -2°; C4-C6-N7-N8 -179°", "energy_above_the_lowest_kcal_per_mol": 0.48}

CCNC(=O)CP(=O)(O)O:

{"conformer": "1", "shape": "C1-C2-N3-C4 -83°; C2-N3-C4-O5 -4°; N3-C4-C6-P7 -135°; C4-C6-P7-O8 -178°; C6-P7-O9-H19 33°; hydrogen bond O9-H···O5 1.78 Å", "energy_above_the_lowest_kcal_per_mol": 0.00}
{"conformer": "2", "shape": "C1-C2-N3-C4 82°; C2-N3-C4-O5 1°; N3-C4-C6-P7 -136°; C4-C6-P7-O8 -177°; C6-P7-O9-H19 33°; hydrogen bond O9-H···O5 1.77 Å", "energy_above_the_lowest_kcal_per_mol": 0.11}
{"conformer": "3", "shape": "C1-C2-N3-C4 83°; C2-N3-C4-O5 6°; N3-C4-C6-P7 128°; C4-C6-P7-O8 -72°; C6-P7-O9-H19 -37°; hydrogen bond O9-H···O5 1.80 Å", "energy_above_the_lowest_kcal_per_mol": 0.11}
{"conformer": "4", "shape": "C1-C2-N3-C4 -82°; C2-N3-C4-O5 0°; N3-C4-C6-P7 130°; C4-C6-P7-O8 -74°; C6-P7-O9-H19 122°; hydrogen bond O10-H···O5 1.78 Å", "energy_above_the_lowest_kcal_per_mol": 0.32}
{"conformer": "5", "shape": "C1-C2-N3-C4 152°; C2-N3-C4-O5 -1°; N3-C4-C6-P7 -136°; C4-C6-P7-O8 -177°; C6-P7-O9-H19 32°; hydrogen bond O9-H···O5 1.77 Å", "energy_above_the_lowest_kcal_per_mol": 0.56}

CCNC(=O)CSC:

{"conformer": "1", "shape": "C1-C2-N3-C4 82°; C2-N3-C4-O5 4°; N3-C4-C6-S7 31°; C4-C6-S7-C8 67°", "energy_above_the_lowest_kcal_per_mol": 0.00}
{"conformer": "2", "shape": "C1-C2-N3-C4 -80°; C2-N3-C4-O5 -3°; N3-C4-C6-S7 24°; C4-C6-S7-C8 70°", "energy_above_the_lowest_kcal_per_mol": 0.13}
{"conformer": "3", "shape": "C1-C2-N3-C4 -146°; C2-N3-C4-O5 1°; N3-C4-C6-S7 29°; C4-C6-S7-C8 68°", "energy_above_the_lowest_kcal_per_mol": 0.65}
{"conformer": "4", "shape": "C1-C2-N3-C4 -160°; C2-N3-C4-O5 3°; N3-C4-C6-S7 30°; C4-C6-S7-C8 68°", "energy_above_the_lowest_kcal_per_mol": 0.65}
{"conformer": "5", "shape": "C1-C2-N3-C4 81°; C2-N3-C4-O5 3°; N3-C4-C6-S7 36°; C4-C6-S7-C8 -164°", "energy_above_the_lowest_kcal_per_mol": 2.43}

CCNC(=O)Cc1ccc(OC)cc1:

{"conformer": "1", "shape": "C1-C2-N3-C4 -81°; C2-N3-C4-O5 -3°; N3-C4-C6-C7 -1°; C4-C6-C7-C8 -89°; C9-C10-O11-C12 1°", "energy_above_the_lowest_kcal_per_mol": 0.00}
{"conformer": "2", "shape": "C1-C2-N3-C4 83°; C2-N3-C4-O5 3°; N3-C4-C6-C7 11°; C4-C6-C7-C8 -87°; C9-C10-O11-C12 -179°", "energy_above_the_lowest_kcal_per_mol": 0.03}